## Proton affinities (computed, gas phase, 298.15 K, ±0.02 eV)

### CP(C)[SiH2]CBr

ion formed: atom; proton affinity (eV)
C[PH+](C)[SiH2]CBr: P; 9.772

### CP(C)[SiH2]CCc1ccccc1

C[PH+](C)[SiH2]CCc1ccccc1: P; 10.239

### CP(C)[SiH2]Cc1ccco1

C[PH+](C)[SiH2]Cc1ccco1: P; 9.981